Calculated dissociation curves (gas phase, molecules kept rigid in the shapes that they have in contact, zero with the same shapes far apart, ±0.1 kcal/mol)

F[C@@H](Br)CCS and CN, S···N

distance (Å): energy (kcal/mol)
3.25: -4.0
3.45: -5.6
3.65: -6.0
3.85: -5.7
4.05: -5.2
4.35: -4.3
4.65: -3.4
5.15: -2.2
5.65: -1.4
6.65: -0.5
7.65: -0.2
9.65: 0.0

OC/C=C/F and CF, O···C

2.90: -1.5
3.10: -3.7
3.30: -4.1
3.50: -3.9
3.70: -3.4
4.00: -2.6
4.30: -2.0
4.80: -1.2
5.30: -0.8
6.30: -0.4
7.30: -0.2
9.30: -0.1

NC(=S)NO and CS, H···S

1.94: -3.6
2.14: -7.8
2.34: -8.7
2.54: -8.2
2.74: -7.2
3.04: -5.5
3.34: -4.1
3.84: -2.5
4.34: -1.6
5.34: -0.8
6.34: -0.4
8.34: -0.2

C=C/C=N/SC and CC#N, S···C

3.34: -2.9
3.54: -4.6
3.74: -5.0
3.94: -4.8
4.14: -4.3
4.44: -3.4
4.74: -2.7
5.24: -1.8
5.74: -1.2
6.74: -0.5
7.74: -0.3
9.74: -0.1